Reaction energies (calculated, gas phase, 298.15 K, from a machine-learned potential, ±0.7 kcal/mol)

| reaction | type | ΔH (kcal/mol) |
| --- | --- | --- |
| C#CC(C[N+](=O)[O-])C(=O)NCN + [H][H] ⇌ C=CC(C[N+](=O)[O-])C(=O)NCN | hydrogenation of the C#C bond to C=C | -42.1 |
| C#CC(C[N+](=O)[O-])C(=O)NCN + O ⇌ C#CC(C[N+](=O)[O-])C(=O)O + NCN | hydrolysis of the C(=O)-N bond | 10.8 |
| CCC(C)COC + ClCl ⇌ CCC(C)COCCl + Cl | chlorination of a saturated carbon | -32.7 |
| CCC(C)COC + C ⇌ CC + COCC(C)C | exchange of groups with methane | 1.9 |
| CS(=O)(=O)C1COC(=O)C1c1ccc(C#N)cc1 + O ⇌ CS(=O)(=O)C1COC(=O)C1c1ccc(C(N)=O)cc1 | addition of water to the C≡N bond | -18.5 |
| CS(=O)(=O)C1COC(=O)C1c1ccc(C#N)cc1 + ClCl ⇌ CS(=O)(=O)C1COC(=O)C1c1ccc(C#N)cc1Cl + Cl | chlorination of the aromatic ring | -28.2 |